Relaxed molecules, calculated positions (Å). Atoms in the order of the SMILES, hydrogens last

**CC(=O)NCC(=N)OCC=O**

atom  x (Å)   y (Å)   z (Å)
C1    -1.138  -2.619  -2.481
C2    -1.321  -1.802  -1.229
O3    -1.853  -2.238  -0.227
N4    -0.863  -0.514  -1.302
C5    -1.055  0.411   -0.219
C6    0.176   0.579   0.640
N7    1.276   -0.040  0.579
O8    -0.039  1.546   1.556
C9    1.035   1.745   2.470
C10   2.226   2.392   1.801
O11   3.254   2.610   2.388
H12   -1.035  -3.662  -2.203
H13   -2.027  -2.515  -3.104
H14   -0.272  -2.304  -3.060
H15   -0.473  -0.187  -2.166
H16   -1.348  1.389   -0.597
H17   -1.860  0.034   0.410
H18   1.237   -0.734  -0.160
H19   0.650   2.415   3.236
H20   1.346   0.804   2.919
H21   2.079   2.689   0.748

Bonds of each atom but hydrogen, with their lengths:
C1: C2 1.506, H12 1.084, H13 1.091, H14 1.088
C2: C1 1.506, O3 1.215, N4 1.369
O3: C2 1.215
N4: C2 1.369, C5 1.437, H15 1.003
C5: N4 1.437, C6 1.510, H16 1.089, H17 1.089
C6: C5 1.510, N7 1.264, O8 1.349
N7: C6 1.264, H18 1.015
O8: C6 1.349, C9 1.424
C9: O8 1.424, C10 1.512, H19 1.088, H20 1.088
C10: C9 1.512, O11 1.204, H21 1.104
O11: C10 1.204

Double bonds: C2=O3, C6=N7, C10=O11

Angles: C1–C2–O3 123°, C1–C2–N4 115°, O3–C2–N4 122°, C2–N4–C5 121°, N4–C5–C6 113°, C5–C6–N7 129°, C5–C6–O8 110°, N7–C6–O8 122°, C6–O8–C9 115°, O8–C9–C10 112°, C9–C10–O11 122°

**O=COCCc1ccc(F)cc1**

atom  x (Å)   y (Å)   z (Å)
O1    0.881   -3.113  1.866
C2    0.788   -2.453  2.864
O3    0.232   -1.242  2.953
C4    -0.285  -0.709  1.718
C5    0.820   -0.082  0.885
C6    0.252   0.486   -0.386
C7    -0.140  1.821   -0.462
C8    -0.709  2.340   -1.620
C9    -0.884  1.495   -2.701
F10   -1.431  1.986   -3.826
C11   -0.509  0.164   -2.666
C12   0.059   -0.333  -1.499
H13   1.148   -2.760  3.850
H14   -1.016  0.036   2.020
H15   -0.781  -1.505  1.166
H16   1.306   0.699   1.469
H17   1.565   -0.846  0.657
H18   0.009   2.470   0.391
H19   -1.011  3.374   -1.692
H20   -0.658  -0.457  -3.536
H21   0.361   -1.370  -1.454

Bonds of each atom but hydrogen, with their lengths:
O1: C2 1.200
C2: O1 1.200, O3 1.336, H13 1.094
O3: C2 1.336, C4 1.441
C4: O3 1.441, C5 1.519, H14 1.087, H15 1.088
C5: C4 1.519, C6 1.504, H16 1.090, H17 1.091
C6: C5 1.504, C7 1.393, C12 1.395
C7: C6 1.393, C8 1.391, H18 1.082
C8: C7 1.391, C9 1.383, H19 1.080
C9: C8 1.383, F10 1.344, C11 1.383
F10: C9 1.344
C11: C9 1.383, C12 1.390, H20 1.079
C12: C6 1.395, C11 1.390, H21 1.081

Double bond: O1=C2
Aromatic bonds: C6:C7, C6:C12, C7:C8, C8:C9, C9:C11, C11:C12

Angles: O1–C2–O3 126°, C2–O3–C4 115°, O3–C4–C5 111°, C4–C5–C6 110°, C5–C6–C7 121°, C5–C6–C12 120°, C7–C6–C12 119°, C6–C7–C8 121°, C7–C8–C9 118°, C8–C9–F10 119°, C8–C9–C11 122°, F10–C9–C11 119°, C9–C11–C12 118°, C6–C12–C11 121°